Calculated positions (Å), relaxed molecules. Atoms in the order of the SMILES, hydrogens last

**CC#CC1=CC(=O)OC1=O**

Angles: C1–C2–C3 180°, C2–C3–C4 178°, C3–C4–C5 131°, C3–C4–C9 122°, C5–C4–C9 107°, C4–C5–C6 108°, C5–C6–O7 130°, C5–C6–O8 108°, O7–C6–O8 122°, C6–O8–C9 109°, C4–C9–O8 108°, C4–C9–O10 129°, O8–C9–O10 123°

atom x y z
C1 1.995 2.527 0.654
C2 1.107 1.418 0.339
C3 0.369 0.498 0.075
C4 -0.481 -0.597 -0.179
C5 -1.194 -0.916 -1.271
C6 -1.917 -2.175 -0.999
O7 -2.654 -2.796 -1.697
O8 -1.602 -2.581 0.290
C9 -0.734 -1.665 0.845
O10 -0.302 -1.766 1.947
H11 2.301 2.483 1.697
H12 2.886 2.487 0.030
H13 1.494 3.477 0.477
H14 -1.270 -0.393 -2.207

**O=S(=O)(O)OCc1ccccc1**

Angles: O1–S2–O3 123°, O1–S2–O4 106°, O1–S2–O5 106°, O3–S2–O4 109°, O3–S2–O5 109°, O4–S2–O5 103°, S2–O5–C6 118°, O5–C6–C7 112°, C6–C7–C8 120°, C6–C7–C12 120°, C8–C7–C12 120°, C7–C8–C9 120°, C8–C9–C10 120°, C9–C10–C11 120°, C10–C11–C12 120°, C7–C12–C11 120°

atom x y z
O1 0.903 2.001 -3.379
S2 0.583 1.718 -2.040
O3 0.414 2.727 -1.054
O4 -0.721 0.842 -2.087
O5 1.673 0.704 -1.535
C6 1.786 0.494 -0.098
C7 0.587 -0.211 0.463
C8 0.379 -1.563 0.187
C9 -0.762 -2.204 0.648
C10 -1.707 -1.498 1.390
C11 -1.503 -0.153 1.674
C12 -0.358 0.491 1.210
H13 -1.054 0.724 -1.184
H14 1.941 1.458 0.378
H15 2.683 -0.112 -0.011
H16 1.108 -2.105 -0.401
H17 -0.920 -3.251 0.428
H18 -2.597 -1.998 1.743
H19 -2.233 0.397 2.251
H20 -0.201 1.541 1.414